Calculated conformers (gas phase, atoms numbered as in the SMILES, hydrogens last, machine-learned potential, ±0.4 kJ/mol):

**C(=N/c1nnc[nH]1)/[C@H]1CC[C@@H]2C[C@H]3CC[C@@]23C1**

conformer	shape	energy above the lowest (kJ/mol)
1	C1-N2-C3-N4 22°; N2-C1-C8-C9 147°	0.0
2	C1-N2-C3-N4 19°; N2-C1-C8-C9 149°	0.0
3	C1-N2-C3-N4 -16°; N2-C1-C8-C9 88°	0.8
4	C1-N2-C3-N4 27°; N2-C1-C8-C9 142°	10.2

**CN[C@]12CCNCC[C@@H]1CC2**

conformer	shape	energy above the lowest (kJ/mol)
1	C1-N2-C3-C4 -69°; hydrogen bond N2-H···N6 2.30 Å	0.0
2	C1-N2-C3-C4 -65°	5.6
3	C1-N2-C3-C4 -57°	6.5
4	C1-N2-C3-C4 -173°	15.5
5	C1-N2-C3-C4 -170°	18.7

**CO[C@H](N/C=N/c1cc2ccccc2cn1)c1ncn[nH]1**

conformer	shape	energy above the lowest (kJ/mol)
1	C1-O2-C3-N4 -69°; O2-C3-N4-C5 105°; C3-N4-C5-N6 -13°; C5-N6-C7-C8 -171°; O2-C3-C17-N18 151°	0.0
2	C1-O2-C3-N4 -166°; O2-C3-N4-C5 157°; C3-N4-C5-N6 9°; C5-N6-C7-C8 -179°; O2-C3-C17-N18 2°; hydrogen bond N21-H···N6 2.11 Å	6.4
3	C1-O2-C3-N4 -172°; O2-C3-N4-C5 -59°; C3-N4-C5-N6 -16°; C5-N6-C7-C8 178°; O2-C3-C17-N18 -110°; hydrogen bond N21-H···N6 1.96 Å	7.1

**CO[C@H](N/C=N\c1cc2ccccc2cn1)c1ncn[nH]1**

conformer	shape	energy above the lowest (kJ/mol)
1	C1-O2-C3-N4 -66°; O2-C3-N4-C5 108°; C3-N4-C5-N6 179°; C5-N6-C7-C8 -177°; O2-C3-C17-N18 175°; hydrogen bond N4-H···N16 1.93 Å	0.0
2	C1-O2-C3-N4 55°; O2-C3-N4-C5 70°; C3-N4-C5-N6 -174°; C5-N6-C7-C8 178°; O2-C3-C17-N18 133°; hydrogen bond N4-H···N16 1.94 Å	3.5
3	C1-O2-C3-N4 65°; O2-C3-N4-C5 130°; C3-N4-C5-N6 152°; C5-N6-C7-C8 143°; O2-C3-C17-N18 -42°; hydrogen bond N4-H···N16 2.21 Å; hydrogen bond N21-H···N16 1.97 Å	8.7
4	C1-O2-C3-N4 -159°; O2-C3-N4-C5 85°; C3-N4-C5-N6 -163°; C5-N6-C7-C8 177°; O2-C3-C17-N18 -46°; hydrogen bond N4-H···N16 1.93 Å	11.0
5	C1-O2-C3-N4 50°; O2-C3-N4-C5 -88°; C3-N4-C5-N6 170°; C5-N6-C7-C8 179°; O2-C3-C17-N18 163°; hydrogen bond N4-H···N16 1.91 Å	13.2

**C=C[C@H](CO)S/C=C/C1CC1**

conformer	shape	energy above the lowest (kJ/mol)
1	C1-C2-C3-C4 12°; C2-C3-C4-O5 -66°; C3-C4-O5-H18 -59°; C2-C3-S6-C7 57°; C3-S6-C7-C8 144°	0.0
2	C1-C2-C3-C4 -115°; C2-C3-C4-O5 -180°; C3-C4-O5-H18 45°; C2-C3-S6-C7 60°; C3-S6-C7-C8 -132°	0.0
3	C1-C2-C3-C4 -132°; C2-C3-C4-O5 -61°; C3-C4-O5-H18 -52°; C2-C3-S6-C7 -176°; C3-S6-C7-C8 -138°	0.5
4	C1-C2-C3-C4 -116°; C2-C3-C4-O5 64°; C3-C4-O5-H18 -54°; C2-C3-S6-C7 -62°; C3-S6-C7-C8 -146°	0.7
5	C1-C2-C3-C4 1°; C2-C3-C4-O5 172°; C3-C4-O5-H18 52°; C2-C3-S6-C7 -89°; C3-S6-C7-C8 -138°	8.8

**C=C[C@H](CO)S/C=C\C1CC1**

conformer	shape	energy above the lowest (kJ/mol)
1	C1-C2-C3-C4 -114°; C2-C3-C4-O5 -179°; C3-C4-O5-H18 42°; C2-C3-S6-C7 65°; C3-S6-C7-C8 -118°	0.0
2	C1-C2-C3-C4 -125°; C2-C3-C4-O5 -61°; C3-C4-O5-H18 -54°; C2-C3-S6-C7 -172°; C3-S6-C7-C8 -133°	0.2
3	C1-C2-C3-C4 8°; C2-C3-C4-O5 176°; C3-C4-O5-H18 50°; C2-C3-S6-C7 63°; C3-S6-C7-C8 146°	3.2
4	C1-C2-C3-C4 10°; C2-C3-C4-O5 -67°; C3-C4-O5-H18 -47°; C2-C3-S6-C7 -163°; C3-S6-C7-C8 -138°	8.6
5	C1-C2-C3-C4 -119°; C2-C3-C4-O5 177°; C3-C4-O5-H18 49°; C2-C3-S6-C7 65°; C3-S6-C7-C8 157°	8.6